Electron affinities of radicals (calculated, isolated molecules, 298.15 K, from a machine-learned potential, ±0.5 kcal/mol)

radical	anion	electron affinity (kcal/mol)
CCCC(C)(C)C[O]	CCCC(C)(C)C[O-]	45.4